Computed bonds broken and formed (gas phase, 298.15 K, bond dissociation enthalpies in kcal/mol, ±0.5 kcal/mol)

CC(C)(C#N)CCN + O → NCO + CC(C)(C)C#N
Broken: C-C in CC(C)(C#N)CCN 83.6, O-H in O 118.6
Formed: C-O in NCO 92.4, C-H in CC(C)(C)C#N 103.6
ΔH = 202.2 - 196.0 = 6.2 kcal/mol

CC(C)(C#N)CCO + N → NCCO + CC(C)C#N
Broken: C-C in CC(C)(C#N)CCO 79.2, N-H in N 107.2
Formed: C-N in NCCO 88.1, C-H in CC(C)C#N 89.7
ΔH = 186.4 - 177.8 = 8.6 kcal/mol